## Bonds broken and formed, calculated (gas phase, 298.15 K, bond dissociation enthalpies in kcal/mol, from a machine-learned potential, ±0.6 kcal/mol)

COCC(B(O)O)c1ccccc1 + ClCl → Cl + OB(O)C(COCCl)c1ccccc1; broken H-C in COCC(B(O)O)c1ccccc1 97.2, Cl-Cl in ClCl 57.8; formed H-Cl in Cl 103.0, C-Cl in OB(O)C(COCCl)c1ccccc1 83.6; ΔH 155.0 - 186.6 = -31.6 kcal/mol